Conformers, calculated (isolated molecules, atoms numbered as in the SMILES, hydrogens last, ±0.1 kcal/mol):

C=CO[C@@H](/C=C/S)S(C)(=O)=O:

{"conformer": "1", "shape": "C1-C2-O3-C4 -174°; C2-O3-C4-C5 156°; O3-C4-C5-C6 0°; C5-C6-S7-H18 0°; O3-C4-S8-C9 -57°", "delta_e_kcal_per_mol": 0.00}
{"conformer": "2", "shape": "C1-C2-O3-C4 -173°; C2-O3-C4-C5 156°; O3-C4-C5-C6 1°; C5-C6-S7-H18 175°; O3-C4-S8-C9 -59°", "delta_e_kcal_per_mol": 0.39}
{"conformer": "3", "shape": "C1-C2-O3-C4 -11°; C2-O3-C4-C5 88°; O3-C4-C5-C6 3°; C5-C6-S7-H18 -2°; O3-C4-S8-C9 -56°", "delta_e_kcal_per_mol": 0.44}
{"conformer": "4", "shape": "C1-C2-O3-C4 -11°; C2-O3-C4-C5 88°; O3-C4-C5-C6 3°; C5-C6-S7-H18 172°; O3-C4-S8-C9 -57°", "delta_e_kcal_per_mol": 0.82}
{"conformer": "5", "shape": "C1-C2-O3-C4 -7°; C2-O3-C4-C5 84°; O3-C4-C5-C6 15°; C5-C6-S7-H18 -4°; O3-C4-S8-C9 59°", "delta_e_kcal_per_mol": 1.43}

FCc1cccc(Cl)c1:

{"conformer": "1", "shape": "F1-C2-C3-C4 0°", "delta_e_kcal_per_mol": 0.00}
{"conformer": "2", "shape": "F1-C2-C3-C4 180°", "delta_e_kcal_per_mol": 0.02}

15
FCc1cccc(Cl)c1 conformer 1, 0.00 kcal/mol
F -1.202 -2.057 1.879
C -1.648 -0.997 1.114
C -0.512 -0.345 0.378
C 0.793 -0.805 0.500
C 1.818 -0.177 -0.202
C 1.553 0.908 -1.027
C 0.243 1.357 -1.136
Cl -0.110 2.708 -2.161
C -0.790 0.745 -0.445
H -2.388 -1.384 0.413
H -2.133 -0.287 1.784
H 1.003 -1.648 1.140
H 2.832 -0.537 -0.108
H 2.340 1.400 -1.578
H -1.800 1.117 -0.552

15
FCc1cccc(Cl)c1 conformer 2, 0.02 kcal/mol
F -1.664 -1.276 2.147
C -0.768 -1.716 1.193
C -0.236 -0.570 0.378
C 0.686 -0.830 -0.635
C 1.190 0.210 -1.403
C 0.782 1.520 -1.170
C -0.137 1.761 -0.161
Cl -0.664 3.384 0.136
C -0.652 0.733 0.620
H 0.043 -2.228 1.712
H -1.288 -2.431 0.556
H 1.007 -1.846 -0.824
H 1.903 0.005 -2.188
H 1.165 2.339 -1.759
H -1.366 0.945 1.400

O=C(O)COc1cccc(C(F)(F)F)c1:

{"conformer": "1", "shape": "O1-C2-O3-H16 1°; O1-C2-C4-O5 5°; C2-C4-O5-C6 73°; C4-O5-C6-C7 -180°; C9-C10-C11-F12 30°", "delta_e_kcal_per_mol": 0.00}
{"conformer": "2", "shape": "O1-C2-O3-H16 -1°; O1-C2-C4-O5 -1°; C2-C4-O5-C6 -76°; C4-O5-C6-C7 3°; C9-C10-C11-F12 29°", "delta_e_kcal_per_mol": 0.35}
{"conformer": "3", "shape": "O1-C2-O3-H16 1°; O1-C2-C4-O5 -160°; C2-C4-O5-C6 70°; C4-O5-C6-C7 2°; C9-C10-C11-F12 -44°", "delta_e_kcal_per_mol": 0.42}
{"conformer": "4", "shape": "O1-C2-O3-H16 1°; O1-C2-C4-O5 -163°; C2-C4-O5-C6 70°; C4-O5-C6-C7 -179°; C9-C10-C11-F12 -43°", "delta_e_kcal_per_mol": 0.43}
{"conformer": "5", "shape": "O1-C2-O3-H16 0°; O1-C2-C4-O5 0°; C2-C4-O5-C6 180°; C4-O5-C6-C7 -180°; C9-C10-C11-F12 148°", "delta_e_kcal_per_mol": 0.78}

NC(=O)/C(O)=C\C(=O)CO:

{"conformer": "1", "shape": "H11-N1-C2-O3 0°; N1-C2-C4-O5 -180°; C2-C4-O5-H13 0°; C4-C6-C7-O8 0°; C6-C7-C9-O10 -179°; hydrogen bond N1-H···O8 1.72 Å; hydrogen bond O5-H···O3 1.80 Å; hydrogen bond O10-H···O8 2.00 Å", "delta_e_kcal_per_mol": 0.00}
{"conformer": "2", "shape": "H11-N1-C2-O3 1°; N1-C2-C4-O5 180°; C2-C4-O5-H13 0°; C4-C6-C7-O8 1°; C6-C7-C9-O10 18°; hydrogen bond N1-H···O8 1.69 Å; hydrogen bond O5-H···O3 1.80 Å", "delta_e_kcal_per_mol": 3.61}
{"conformer": "3", "shape": "H11-N1-C2-O3 179°; N1-C2-C4-O5 -180°; C2-C4-O5-H13 0°; C4-C6-C7-O8 0°; C6-C7-C9-O10 3°; hydrogen bond N1-H···O8 1.69 Å; hydrogen bond O5-H···O3 1.80 Å", "delta_e_kcal_per_mol": 3.85}

17
NC(=O)/C(O)=C\C(=O)CO conformer 1, 0.00 kcal/mol
N -2.345 0.305 -0.046
C -1.753 1.056 -0.967
O -2.333 1.811 -1.742
C -0.237 1.015 -1.109
O 0.136 1.838 -2.082
C 0.724 0.324 -0.448
C 0.634 -0.637 0.633
O -0.381 -1.042 1.195
C 1.964 -1.189 1.102
O 1.804 -2.122 2.126
H -3.346 0.357 0.019
H -1.793 -0.304 0.555
H -0.708 2.219 -2.410
H 1.732 0.524 -0.793
H 2.468 -1.640 0.240
H 2.581 -0.346 1.433
H 0.853 -2.167 2.293

17
NC(=O)/C(O)=C\C(=O)CO conformer 2, 3.61 kcal/mol
N -2.195 0.877 0.783
C -2.219 -0.398 0.419
O -3.215 -1.117 0.423
C -0.933 -1.066 -0.049
O -1.186 -2.332 -0.361
C 0.340 -0.614 -0.188
C 0.910 0.692 0.082
O 0.331 1.685 0.518
C 2.407 0.843 -0.163
O 3.001 -0.136 -0.985
H -3.057 1.283 1.098
H -1.315 1.397 0.768
H -2.147 -2.434 -0.181
H 1.046 -1.350 -0.545
H 2.891 0.768 0.811
H 2.569 1.856 -0.534
H 2.771 0.048 -1.897

17
NC(=O)/C(O)=C\C(=O)CO conformer 3, 3.85 kcal/mol
N 0.735 -1.944 -1.439
C 0.340 -0.886 -2.136
O 0.317 -0.818 -3.363
C -0.131 0.361 -1.402
O -0.479 1.286 -2.290
C -0.248 0.668 -0.084
C 0.053 -0.125 1.091
O 0.494 -1.272 1.127
C -0.191 0.521 2.444
O -0.742 1.815 2.321
H 0.731 -1.914 -0.418
H 1.044 -2.748 -1.956
H -0.316 0.856 -3.158
H -0.625 1.659 0.118
H 0.775 0.537 2.955
H -0.852 -0.154 2.992
H -0.907 2.159 3.199

CCc1ccc([Si](C)(C)C)cc1:

{"conformer": "1", "shape": "C1-C2-C3-C4 88°; C5-C6-Si7-C8 59°", "delta_e_kcal_per_mol": 0.00}
{"conformer": "2", "shape": "C1-C2-C3-C4 -35°; C5-C6-Si7-C8 -170°", "delta_e_kcal_per_mol": 0.89}

O=C1OC[C@@H](CCO)[C@@H]1Oc1ccccc1:

{"conformer": "1", "shape": "C4-C5-C6-C7 171°; C5-C6-C7-O8 54°; C6-C7-O8-H24 -75°; C5-C9-O10-C11 150°; C9-O10-C11-C12 31°", "delta_e_kcal_per_mol": 0.00}
{"conformer": "2", "shape": "C4-C5-C6-C7 -171°; C5-C6-C7-O8 -70°; C6-C7-O8-H24 69°; C5-C9-O10-C11 162°; C9-O10-C11-C12 -170°", "delta_e_kcal_per_mol": 0.80}
{"conformer": "3", "shape": "C4-C5-C6-C7 -72°; C5-C6-C7-O8 62°; C6-C7-O8-H24 179°; C5-C9-O10-C11 153°; C9-O10-C11-C12 -157°", "delta_e_kcal_per_mol": 0.98}